# Molecules in contact (calculated, gas phase, best geometry found, against the relaxed molecules far apart, ±0.004 eV)

pair                                                 binding energy (eV)
ethanol, CCO with hydrogen cyanide, C#N              0.255
dimethylamine, CNC with ethylene glycol, OCCO        0.385
O=C(Br)[C@@H]1CO1 with furan, c1ccoc1                0.207
phenol, Oc1ccccc1 with indole, c1ccc2[nH]ccc2c1      0.324
N=C=NCCN with formaldehyde, C=O                      0.259
aniline, Nc1ccccc1 with urea, NC(N)=O                0.408
C[C@@H](S)C(=O)O with fluoromethane, CF              0.188
C[C@@H](O)C(F)F with furan, c1ccoc1                  0.209
formate, O=C[O-] with dimethyl sulfone, CS(C)(=O)=O  1.038
N=CF with hydrogen bromide, Br                       0.278
toluene, Cc1ccccc1 with sulfur dioxide, O=S=O        0.230
O=[N+]([O-])[C@@H]1CS1 with methane, C               0.078

12
CCO and C#N, binding energy 0.255 eV
C 0.717 0.964 -1.422
C 0.799 0.372 -0.033
O 0.136 -0.889 0.053
H 1.205 1.938 -1.448
H -0.321 1.087 -1.723
H 1.215 0.321 -2.148
H 0.295 1.010 0.689
H 1.839 0.267 0.285
H 0.552 -1.495 -0.563
C -2.128 -1.194 2.085
N -2.963 -1.201 2.881
H -1.346 -1.180 1.346

20
CNC and OCCO, binding energy 0.385 eV
C 1.731 1.582 -0.496
N 0.862 0.449 -0.775
C 1.128 -0.138 -2.078
H 1.529 1.957 0.504
H 1.521 2.380 -1.208
H 2.796 1.333 -0.572
H 0.977 -0.248 -0.048
H 0.502 -1.017 -2.218
H 2.176 -0.429 -2.213
H 0.876 0.583 -2.855
O -0.008 -1.067 1.701
C -1.422 -0.965 1.881
C -2.053 -0.586 0.562
O -1.778 0.736 0.176
H 0.395 -1.210 2.558
H -1.657 -0.196 2.620
H -1.828 -1.924 2.217
H -3.135 -0.683 0.665
H -1.727 -1.302 -0.201
H -0.884 0.744 -0.222

18
O=C(Br)[C@@H]1CO1 and c1ccoc1, binding energy 0.207 eV
O -2.195 1.356 -1.321
C -1.319 0.673 -1.734
Br 0.226 1.442 -2.626
C -1.281 -0.814 -1.602
C -0.075 -1.466 -1.080
O -0.432 -1.548 -2.457
H -2.258 -1.238 -1.408
H -0.198 -2.378 -0.511
H 0.795 -0.858 -0.865
C 0.432 1.445 1.156
C 1.716 0.839 1.352
C 1.474 -0.393 1.861
O 0.137 -0.604 1.996
C -0.480 0.530 1.563
H 0.220 2.421 0.758
H 2.681 1.265 1.143
H 2.110 -1.201 2.173
H -1.553 0.529 1.603